## Computed enthalpies of homolysis (gas phase, 298.15 K, machine-learned potential, ±0.02 eV)

### Nc1nc([N+](=O)[O-])cs1

bond,radicals formed,enthalpy of homolysis (eV)
C-N,[NH2] (amino radical) + O=[N+]([O-])c1cs[c]n1,4.693
N-H,[NH]c1nc([N+](=O)[O-])cs1 + [H] (hydrogen atom),3.927
C-H,Nc1nc([N+](=O)[O-])[c]s1 + [H] (hydrogen atom),5.249
C-N,Nc1n[c]cs1 + O=[N+][O-],3.115

### C=CCSC=CC(=C)C

bond,radicals formed,enthalpy of homolysis (eV)
C-C,[CH]=C (vinyl radical) + [CH2]SC=CC(=C)C,4.074
C-S,[CH2]C=C (allyl radical) + C=C(C)C=C[S],2.189
C-S,C=CC[S] + [CH]=CC(=C)C,3.795
C-C,[CH]=CSCC=C + C=[C]C,4.951
C-C,C=[C]C=CSCC=C + [CH3] (methyl radical),3.950
C-H,[CH]=CCSC=CC(=C)C + [H] (hydrogen atom),4.840
C-H,C=[C]CSC=CC(=C)C + [H] (hydrogen atom),4.665
C-H,C=C[CH]SC=CC(=C)C + [H] (hydrogen atom),3.573
C-H,C=CCS[C]=CC(=C)C + [H] (hydrogen atom),4.477
C-H,C=CCSC=[C]C(=C)C + [H] (hydrogen atom),4.523
C-H,[CH]=C(C)C=CSCC=C + [H] (hydrogen atom),4.898
C-H,[CH2]C(=C)C=CSCC=C + [H] (hydrogen atom),3.940